**Bond strengths (computed, isolated molecules, 298.15 K, ±0.6 kcal/mol)**

N#Cc1c(C=O)c(Cc2nc[nH]n2)c2nnsc2c1N

bond: radicals formed; bond dissociation enthalpy (kcal/mol)
- C-C: [C]#N + Nc1[c]c(C=O)c(Cc2nc[nH]n2)c2nnsc12; 134.0
- C-H: N#Cc1c(C=O)c(Cc2n[c][nH]n2)c2nnsc2c1N + [H]; 118.3
- C-N: N#Cc1[c]c2snnc2c(Cc2nc[nH]n2)c1C=O + [NH2]; 110.1
- N-H: N#Cc1c(C=O)c(CC2=N[N]C=N2)c2nnsc2c1N + [H]; 105.2
- C-C: N#Cc1c(C=O)[c]c2nnsc2c1N + [CH2]c1nc[nH]n1; 97.1
- C-C: N#Cc1[c]c(Cc2nc[nH]n2)c2nnsc2c1N + [CH]=O; 97.0
- C-C: [CH2]c1c(C=O)c(C#N)c(N)c2snnc12 + [c]1nc[nH]n1; 95.7
- N-H: N#Cc1c(C=O)c(Cc2nc[nH]n2)c2nnsc2c1[NH] + [H]; 91.1
- C-H: N#Cc1c([C]=O)c(Cc2nc[nH]n2)c2nnsc2c1N + [H]; 90.0
- C-H: N#Cc1c(C=O)c([CH]c2nc[nH]n2)c2nnsc2c1N + [H]; 85.4

CP(C)NN(B(O)O)c1ccncc1

- B-O: CP(C)NN([B]O)c1ccncc1 + [OH]; 145.0
- C-H: CP(C)NN(B(O)O)c1[c]cncc1 + [H]; 114.3
- C-H: CP(C)NN(B(O)O)c1c[c]ncc1 + [H]; 107.4
- O-H: CP(C)NN(B([O])O)c1ccncc1 + [H]; 101.3
- C-H: [CH2]P(C)NN(B(O)O)c1ccncc1 + [H]; 97.7
- B-N: CP(C)N[N]c1ccncc1 + O[B]O; 95.3
- N-H: CP(C)[N]N(B(O)O)c1ccncc1 + [H]; 86.9
- C-N: CP(C)N[N]B(O)O + [c]1ccncc1; 85.7
- C-P: [CH3] + C[P]NN(B(O)O)c1ccncc1; 71.7
- N-P: C[P]C + [NH]N(B(O)O)c1ccncc1; 59.8
- N-N: CP(C)[NH] + OB(O)[N]c1ccncc1; 51.3

O=C(O)C1CCC1

- O-H: [O]C(=O)C1CCC1 + [H]; 109.2
- C-O: O=[C]C1CCC1 + [OH]; 109.0
- C-H: O=C(O)C1[CH]CC1 + [H]; 100.6
- C-H: O=C(O)C1C[CH]C1 + [H]; 100.3
- C-C: O=[C]O + [CH]1CCC1; 93.5
- C-H: O=C(O)[C]1CCC1 + [H]; 92.8

Nc1cccc(NC(=O)CCc2ccccc2)c1

- C-H: Nc1cc[c]c(NC(=O)CCc2ccccc2)c1 + [H]; 114.4
- C-H: Nc1[c]c(NC(=O)CCc2ccccc2)ccc1 + [H]; 113.9
- C-H: Nc1[c]ccc(NC(=O)CCc2ccccc2)c1 + [H]; 113.9
- C-H: Nc1cccc(NC(=O)CCc2cc[c]cc2)c1 + [H]; 113.0
- C-H: Nc1c[c]cc(NC(=O)CCc2ccccc2)c1 + [H]; 112.6
- C-H: Nc1cccc(NC(=O)CCc2c[c]ccc2)c1 + [H]; 112.5
- C-H: Nc1cccc(NC(=O)CCc2[c]cccc2)c1 + [H]; 112.4
- C-N: Nc1c[c]ccc1 + [NH]C(=O)CCc1ccccc1; 111.7
- C-N: [NH2] + O=C(CCc1ccccc1)Nc1c[c]ccc1; 104.6
- C-C: [CH2]CC(=O)Nc1cccc(N)c1 + [c]1ccccc1; 104.5
- N-H: Nc1cccc([N]C(=O)CCc2ccccc2)c1 + [H]; 97.6
- C-H: Nc1cccc(NC(=O)[CH]Cc2ccccc2)c1 + [H]; 94.5
- C-H: Nc1cccc(NC(=O)C[CH]c2ccccc2)c1 + [H]; 91.5
- N-H: [NH]c1cccc(NC(=O)CCc2ccccc2)c1 + [H]; 91.3
- C-C: Nc1cccc(N[C]=O)c1 + [CH2]Cc1ccccc1; 89.3
- C-N: [NH]c1cccc(N)c1 + O=[C]CCc1ccccc1; 85.1
- C-C: [CH2]C(=O)Nc1cccc(N)c1 + [CH2]c1ccccc1; 75.3

CC(C)(C)C(C=O)C=CCc1ccccc1

- C-H: CC(C)(C)C(C=O)C=CCc1cc[c]cc1 + [H]; 112.9
- C-H: CC(C)(C)C(C=O)C=CCc1[c]cccc1 + [H]; 112.6
- C-H: CC(C)(C)C(C=O)C=CCc1c[c]ccc1 + [H]; 112.5
- C-H: CC(C)(C)C(C=O)C=[C]Cc1ccccc1 + [H]; 108.2
- C-H: CC(C)(C)C([C]=CCc1ccccc1)C=O + [H]; 108.2
- C-H: [CH2]C(C)(C)C(C=O)C=CCc1ccccc1 + [H]; 101.6
- C-C: CC(C)(C)[CH]C=O + [CH]=CCc1ccccc1; 91.3
- C-C: [CH]=CC(C=O)C(C)(C)C + [CH2]c1ccccc1; 89.5
- C-C: [CH2]C=CC(C=O)C(C)(C)C + [c]1ccccc1; 88.6
- C-H: CC(C)(C)C([C]=O)C=CCc1ccccc1 + [H]; 87.8
- C-C: [CH3] + C[C](C)C(C=O)C=CCc1ccccc1; 86.0
- C-H: CC(C)(C)[C](C=O)C=CCc1ccccc1 + [H]; 83.1
- C-H: CC(C)(C)C(C=O)C=C[CH]c1ccccc1 + [H]; 81.6
- C-C: CC(C)(C)[CH]C=CCc1ccccc1 + [CH]=O; 67.2
- C-C: C[C](C)C + O=C[CH]C=CCc1ccccc1; 64.4

CC(O)=S

- C-O: C[C]=S + [OH]; 104.5
- C-C: [CH3] + O[C]=S; 92.4
- C-H: [CH2]C(O)=S + [H]; 90.6
- O-H: CC([O])=S + [H]; 84.6

CC(=O)OC1CCCC1C(=O)O

- O-H: CC(=O)OC1CCCC1C([O])=O + [H]; 111.4
- C-O: CC(=O)OC1CCCC1[C]=O + [OH]; 111.3
- C-O: C[C]=O + [O]C1CCCC1C(=O)O; 101.5
- C-H: CC(=O)OC1CC[CH]C1C(=O)O + [H]; 99.4
- C-H: CC(=O)OC1[CH]CCC1C(=O)O + [H]; 98.8
- C-H: CC(=O)OC1C[CH]CC1C(=O)O + [H]; 98.6
- C-H: CC(=O)O[C]1CCCC1C(=O)O + [H]; 98.5
- C-H: [CH2]C(=O)OC1CCCC1C(=O)O + [H]; 98.5
- C-C: [CH3] + O=[C]OC1CCCC1C(=O)O; 95.9
- C-H: CC(=O)OC1CCC[C]1C(=O)O + [H]; 93.0
- C-C: CC(=O)OC1[CH]CCC1 + O=[C]O; 92.1
- C-O: CC([O])=O + O=C(O)C1[CH]CCC1; 89.7

C#Cc1ccc2ccc(O)nc2c1

- C-C: [C]#C + Oc1ccc2cc[c]cc2n1; 139.6
- C-H: [C]#Cc1ccc2ccc(O)nc2c1 + [H]; 131.0
- C-H: C#Cc1[c]c2nc(O)ccc2cc1 + [H]; 116.1
- C-O: C#Cc1ccc2cc[c]nc2c1 + [OH]; 115.2
- C-H: C#Cc1ccc2c[c]c(O)nc2c1 + [H]; 114.8
- C-H: C#Cc1[c]cc2ccc(O)nc2c1 + [H]; 114.6
- C-H: C#Cc1ccc2[c]cc(O)nc2c1 + [H]; 113.1
- C-H: C#Cc1c[c]c2ccc(O)nc2c1 + [H]; 113.1
- O-H: C#Cc1ccc2ccc([O])nc2c1 + [H]; 97.9